**Reaction enthalpies from bond strengths (calculated, gas phase, 298.15 K, bond dissociation enthalpies in kJ/mol, ±2 kJ/mol)**

CCc1cccnn1 + hydrogen bromide (Br) → bromoethane (CCBr) + c1ccnnc1
Broken: C-C in CCc1cccnn1 421, Br-H in hydrogen bromide (Br) 365
Formed: C-Br in bromoethane (CCBr) 296, C-H in c1ccnnc1 455
ΔH = 786 - 751 = 35 kJ/mol

COc1cccc(C=O)n1 + hydrogen fluoride (F) → COc1cccc(F)n1 + formaldehyde (C=O)
Broken: C-C in COc1cccc(C=O)n1 396, F-H in hydrogen fluoride (F) 570
Formed: C-F in COc1cccc(F)n1 531, C-H in formaldehyde (C=O) 368
ΔH = 966 - 899 = 67 kJ/mol